Distorted molecules, calculated positions (Å) and forces (eV/Å, ±0.009). Atoms in the order of the SMILES, hydrogens last

CCCC(=O)/C=C(/O)c1ccc(C#N)cc1

Energy above the relaxed shape: 10.878 eV

Positions:
C1 -2.067 -3.514 0.390
C2 -1.056 -3.171 1.487
C3 0.216 -2.810 1.136
C4 0.229 -1.356 0.596
O5 -0.810 -0.459 0.919
C6 1.514 -0.771 0.077
C7 1.801 0.323 -0.456
O8 3.173 0.615 -0.630
C9 1.146 1.318 -0.474
C10 -0.263 1.436 -1.278
C11 -1.023 2.466 -1.434
C12 -0.548 3.717 -1.016
C13 -1.425 4.966 -1.174
N14 -2.200 5.809 -1.453
C15 0.675 3.869 -0.239
C16 1.351 2.868 -0.172
H17 -2.902 -4.094 0.650
H18 -1.543 -4.127 -0.415
H19 -2.094 -2.675 -0.285
H20 -1.113 -4.280 1.895
H21 -1.585 -2.712 2.259
H22 0.741 -3.448 0.430
H23 0.974 -2.676 2.155
H24 2.528 -1.336 0.017
H25 3.754 0.109 -0.366
H26 -0.658 0.569 -1.396
H27 -1.989 2.382 -1.860
H28 0.822 4.856 -0.048
H29 2.263 2.901 0.360

Forces:
C1 3.614 0.641 -3.298
C2 -5.773 -7.268 1.608
C3 5.870 4.027 0.810
C4 -3.032 5.123 2.299
O5 5.293 -5.220 -2.009
C6 -0.339 -9.164 1.943
C7 12.161 -5.881 0.030
O8 -8.906 8.855 -5.054
C9 -16.078 21.123 -4.724
C10 7.645 -1.441 4.326
C11 -0.963 4.997 0.003
C12 -1.503 2.744 0.906
C13 -0.153 -1.186 -0.720
N14 1.439 -1.232 0.667
C15 -9.686 5.540 -4.528
C16 9.126 -13.304 2.321
H17 -1.359 0.121 0.500
H18 -0.170 -0.264 1.255
H19 -1.768 0.929 0.152
H20 1.192 1.785 0.082
H21 -0.217 1.704 1.094
H22 -0.031 -0.181 0.039
H23 -1.901 -0.509 -2.738
H24 -2.399 -0.545 0.761
H25 8.304 -8.497 4.391
H26 -2.255 -5.601 -1.466
H27 -0.697 -0.058 -0.447
H28 1.349 2.306 1.293
H29 1.242 0.459 0.502

C[Si](C)(C)c1cccc(/C=C\C#N)c1

Energy above the relaxed shape: 0.714 eV

Positions:
C1 0.493 2.999 1.509
Si2 -0.241 1.883 0.272
C3 0.054 2.460 -1.534
C4 -2.083 1.627 0.581
C5 0.548 0.145 0.448
C6 1.642 -0.082 1.309
C7 2.255 -1.366 1.400
C8 1.703 -2.374 0.619
C9 0.602 -2.165 -0.196
C10 0.162 -3.322 -0.966
C11 -1.005 -3.538 -1.659
C12 -2.058 -2.532 -1.815
N13 -2.875 -1.798 -1.973
C14 0.035 -0.910 -0.330
H15 0.026 3.979 1.444
H16 1.577 3.153 1.327
H17 0.341 2.659 2.559
H18 -0.422 3.489 -1.617
H19 -0.345 1.757 -2.223
H20 1.087 2.601 -1.654
H21 -2.612 2.634 0.440
H22 -2.321 1.311 1.554
H23 -2.546 0.943 -0.135
H24 2.033 0.754 1.882
H25 3.078 -1.497 2.023
H26 2.171 -3.347 0.698
H27 0.747 -4.210 -0.925
H28 -1.202 -4.447 -2.136
H29 -0.772 -0.743 -0.953

Forces:
C1 0.767 0.612 0.959
Si2 -0.538 -1.577 -1.022
C3 -1.584 1.635 2.212
C4 -0.278 2.098 -1.624
C5 0.089 0.640 0.039
C6 0.099 -0.824 -0.341
C7 -2.327 1.751 -1.317
C8 1.102 -0.036 1.064
C9 -0.091 -0.780 -0.969
C10 -2.215 -0.402 -0.741
C11 0.503 2.648 1.149
C12 5.603 -5.189 0.934
N13 -4.846 4.392 -0.882
C14 1.785 0.371 2.003
H15 -0.039 0.162 -0.035
H16 -0.555 -0.126 0.208
H17 0.180 0.069 -0.741
H18 0.356 -1.279 -0.246
H19 -0.346 -0.388 -0.700
H20 1.499 0.045 -0.436
H21 0.615 -1.223 0.127
H22 -0.144 -0.527 1.332
H23 0.131 -0.012 0.021
H24 0.014 -0.182 0.016
H25 1.195 -0.428 0.852
H26 -0.215 -0.146 -0.252
H27 0.775 -0.366 0.129
H28 -0.122 -1.212 -0.542
H29 -1.414 0.275 -1.196

CC(=O)O[C@@H]1C(=O)N[C@H]1C(C)(C)C

Energy above the relaxed shape: 0.530 eV

Positions:
C1 -2.108 2.488 2.526
C2 -0.958 1.700 1.979
O3 -0.235 0.975 2.610
O4 -0.829 1.911 0.648
C5 0.252 1.258 0.014
C6 0.689 1.969 -1.280
O7 1.036 3.079 -1.573
N8 0.508 0.816 -1.995
C9 -0.110 0.054 -0.896
C10 0.468 -1.329 -0.611
C11 -0.273 -1.910 0.590
C12 1.966 -1.274 -0.321
C13 0.223 -2.204 -1.839
H14 -2.180 2.324 3.595
H15 -3.210 2.115 1.937
H16 -1.959 3.544 2.312
H17 1.054 1.070 0.720
H18 0.520 0.666 -2.989
H19 -1.195 -0.018 -1.010
H20 -0.147 -1.281 1.473
H21 -1.341 -2.001 0.383
H22 0.108 -2.905 0.821
H23 2.507 -0.766 -1.121
H24 2.360 -2.286 -0.237
H25 2.176 -0.763 0.618
H26 0.776 -1.835 -2.706
H27 -0.838 -2.235 -2.095
H28 0.553 -3.226 -1.649

Forces:
C1 -2.877 -1.017 -1.533
C2 -0.170 -0.098 -0.123
O3 -0.048 0.062 0.022
O4 0.028 -0.001 -0.023
C5 -0.001 0.010 0.033
C6 -0.015 -0.024 -0.021
O7 0.010 0.016 -0.002
N8 0.005 0.006 0.059
C9 -0.012 0.019 -0.012
C10 0.026 -0.014 -0.019
C11 -0.005 0.016 0.036
C12 -0.009 0.024 -0.018
C13 -0.005 0.003 -0.026
H14 -0.159 -0.064 -0.067
H15 3.395 1.145 1.804
H16 -0.173 -0.040 -0.102
H17 0.012 -0.004 -0.001
H18 -0.003 -0.004 -0.036
H19 0.002 0.001 0.001
H20 0.003 -0.016 -0.017
H21 -0.007 0.002 0.000
H22 0.003 -0.001 0.000
H23 -0.009 -0.007 0.013
H24 0.006 -0.012 0.002
H25 0.002 0.001 0.004
H26 -0.006 -0.001 0.013
H27 0.008 0.000 0.005
H28 0.001 0.001 0.001

C[S@@](=O)[C@@H](Cl)Cc1cccs1

Energy above the relaxed shape: 4.063 eV

Positions:
C1 -2.389 2.248 -0.657
S2 -1.310 1.025 0.194
O3 -2.307 0.040 0.824
C4 -0.775 0.090 -1.366
Cl5 0.237 1.224 -2.189
C6 -0.102 -1.147 -0.930
C7 1.093 -1.041 0.047
C8 0.979 -1.036 1.230
C9 2.115 -0.996 2.080
C10 3.101 -0.742 1.172
S11 2.708 -0.848 -0.388
H12 -1.774 2.783 -1.240
H13 -3.178 1.572 -1.228
H14 -2.843 2.818 0.159
H15 -1.571 -0.157 -1.980
H16 0.257 -1.627 -1.854
H17 -0.694 -1.719 -0.630
H18 -0.046 -1.044 1.950
H19 2.252 -0.999 3.152
H20 4.091 -0.708 1.472

Forces:
C1 -2.870 -3.965 1.657
S2 -2.447 -1.949 -0.367
O3 1.471 1.359 -0.424
C4 0.907 1.610 2.403
Cl5 0.891 0.554 -0.812
C6 10.909 7.052 -5.054
C7 -1.710 0.071 -13.479
C8 -6.115 -0.712 17.825
C9 0.814 1.141 -1.838
C10 1.616 -0.739 3.428
S11 0.449 0.233 -3.314
H12 1.804 2.193 -2.333
H13 1.567 1.703 1.148
H14 -0.026 -0.084 -0.368
H15 -1.906 -0.142 -0.921
H16 0.140 0.175 0.073
H17 -9.225 -8.558 5.228
H18 2.187 -0.214 -2.796
H19 -0.403 -0.046 -0.222
H20 1.946 0.321 0.164